**Bond strengths (calculated, isolated molecules, 298.15 K, some bonds left out, ±2 kJ/mol)**

**C#CC1NC(Oc2cccc3c2CN(C)CC3)CCC1C(N)=O**

bond: radicals formed | bond dissociation enthalpy (kJ/mol)
- C-C: [C]#C + CN1CCc2cccc(OC3CCC(C(N)=O)[CH]N3)c2C1 | 499.2
- C-O: C#CC1N[CH]CCC1C(N)=O + CN1CCc2cccc([O])c2C1 | 266.5
- C-O: C#CC1NC([O])CCC1C(N)=O + CN1CCc2ccc[c]c2C1 | 422.1
- C-N: C#CC1NC(Oc2cccc3c2C[N]CC3)CCC1C(N)=O + [CH3] (methyl radical) | 327.5
- C-C: C#CC1[CH]CCC(Oc2cccc3c2CN(C)CC3)N1 + N[C]=O | 373.6
- C-N: C#CC1NC(Oc2cccc3c2CN(C)CC3)CCC1[C]=O + [NH2] (amino radical) | 420.7
- C-H: [C]#CC1NC(Oc2cccc3c2CN(C)CC3)CCC1C(N)=O + [H] (hydrogen atom) | 557.3
- C-H: C#C[C]1NC(Oc2cccc3c2CN(C)CC3)CCC1C(N)=O + [H] (hydrogen atom) | 327.1
- N-H: C#CC1[N]C(Oc2cccc3c2CN(C)CC3)CCC1C(N)=O + [H] (hydrogen atom) | 414.5
- C-H: C#CC1N[C](Oc2cccc3c2CN(C)CC3)CCC1C(N)=O + [H] (hydrogen atom) | 396.8
- C-H: C#CC1NC(Oc2[c]ccc3c2CN(C)CC3)CCC1C(N)=O + [H] (hydrogen atom) | 458.4
- C-H: C#CC1NC(Oc2c[c]cc3c2CN(C)CC3)CCC1C(N)=O + [H] (hydrogen atom) | 471.5
- C-H: C#CC1NC(Oc2cc[c]c3c2CN(C)CC3)CCC1C(N)=O + [H] (hydrogen atom) | 473.1
- C-H: C#CC1NC(Oc2cccc3c2[CH]N(C)CC3)CCC1C(N)=O + [H] (hydrogen atom) | 328.7
- C-H: C#CC1NC(Oc2cccc3c2CN([CH2])CC3)CCC1C(N)=O + [H] (hydrogen atom) | 391.7
- C-H: C#CC1NC(Oc2cccc3c2CN(C)[CH]C3)CCC1C(N)=O + [H] (hydrogen atom) | 384.3
- C-H: C#CC1NC(Oc2cccc3c2CN(C)C[CH]3)CCC1C(N)=O + [H] (hydrogen atom) | 365.5
- C-H: C#CC1NC(Oc2cccc3c2CN(C)CC3)[CH]CC1C(N)=O + [H] (hydrogen atom) | 421.2
- C-H: C#CC1NC(Oc2cccc3c2CN(C)CC3)C[CH]C1C(N)=O + [H] (hydrogen atom) | 415.5
- C-H: C#CC1NC(Oc2cccc3c2CN(C)CC3)CC[C]1C(N)=O + [H] (hydrogen atom) | 401.8
- N-H: C#CC1NC(Oc2cccc3c2CN(C)CC3)CCC1C([NH])=O + [H] (hydrogen atom) | 473.6

**C#CC1NC1(Br)NC(NC(C)=O)C(=O)C(N)=O**

- C-C: [C]#C + CC(=O)NC(NC1(Br)[CH]N1)C(=O)C(N)=O | 543.1
- C-Br: C#CC1N[C]1NC(NC(C)=O)C(=O)C(N)=O + [Br] (bromine atom) | 299.1
- C-N: C#CC1N[C]1Br + CC(=O)NC([NH])C(=O)C(N)=O | 384.5
- C-N: C#CC1NC1([NH])Br + CC(=O)N[CH]C(=O)C(N)=O | 255.8
- C-N: C#CC1NC1(Br)N[CH]C(=O)C(N)=O + CC([NH])=O | 306.7
- C-N: C#CC1NC1(Br)NC([NH])C(=O)C(N)=O + C[C]=O (acetyl radical) | 409.4
- C-C: C#CC1NC1(Br)NC(N[C]=O)C(=O)C(N)=O + [CH3] (methyl radical) | 379.8
- C-C: C#CC1NC1(Br)N[CH]NC(C)=O + NC(=O)[C]=O | 346.2
- C-C: C#CC1NC1(Br)NC([C]=O)NC(C)=O + N[C]=O | 344.9
- C-N: C#CC1NC1(Br)NC(NC(C)=O)C(=O)[C]=O + [NH2] (amino radical) | 421.2
- C-H: [C]#CC1NC1(Br)NC(NC(C)=O)C(=O)C(N)=O + [H] (hydrogen atom) | 556.1
- C-H: C#C[C]1NC1(Br)NC(NC(C)=O)C(=O)C(N)=O + [H] (hydrogen atom) | 411.2
- N-H: C#CC1[N]C1(Br)NC(NC(C)=O)C(=O)C(N)=O + [H] (hydrogen atom) | 408.0
- N-H: C#CC1NC1(Br)[N]C(NC(C)=O)C(=O)C(N)=O + [H] (hydrogen atom) | 422.7
- C-H: C#CC1NC1(Br)N[C](NC(C)=O)C(=O)C(N)=O + [H] (hydrogen atom) | 296.2
- N-H: C#CC1NC1(Br)NC([N]C(C)=O)C(=O)C(N)=O + [H] (hydrogen atom) | 457.2
- C-H: C#CC1NC1(Br)NC(NC([CH2])=O)C(=O)C(N)=O + [H] (hydrogen atom) | 412.3
- N-H: C#CC1NC1(Br)NC(NC(C)=O)C(=O)C([NH])=O + [H] (hydrogen atom) | 484.2

**C#CC1NCC(C(Oc2ccc(N)cc2F)[Si](C)(C)C)O1**

- C-C: [C]#C + C[Si](C)(C)C(Oc1ccc(N)cc1F)C1CN[CH]O1 | 497.3
- C-C: C#CC1NC[CH]O1 + C[Si](C)(C)[CH]Oc1ccc(N)cc1F | 339.2
- C-O: C#CC1NCC([CH][Si](C)(C)C)O1 + Nc1ccc([O])c(F)c1 | 227.8
- C-O: C#CC1NCC(C([O])[Si](C)(C)C)O1 + Nc1cc[c]c(F)c1 | 379.9
- C-N: C#CC1NCC(C(Oc2cc[c]cc2F)[Si](C)(C)C)O1 + [NH2] (amino radical) | 438.7
- C-F: C#CC1NCC(C(Oc2[c]cc(N)cc2)[Si](C)(C)C)O1 + [F] (fluorine atom) | 524.2
- C-Si: C#CC1NCC([CH]Oc2ccc(N)cc2F)O1 + C[Si](C)C | 357.1
- C-Si: C#CC1NCC(C(Oc2ccc(N)cc2F)[Si](C)C)O1 + [CH3] (methyl radical) | 389.2
- C-H: [C]#CC1NCC(C(Oc2ccc(N)cc2F)[Si](C)(C)C)O1 + [H] (hydrogen atom) | 559.3
- C-H: C#C[C]1NCC(C(Oc2ccc(N)cc2F)[Si](C)(C)C)O1 + [H] (hydrogen atom) | 356.0
- N-H: C#CC1[N]CC(C(Oc2ccc(N)cc2F)[Si](C)(C)C)O1 + [H] (hydrogen atom) | 402.9
- C-H: C#CC1N[CH]C(C(Oc2ccc(N)cc2F)[Si](C)(C)C)O1 + [H] (hydrogen atom) | 409.7
- C-H: C#CC1NC[C](C(Oc2ccc(N)cc2F)[Si](C)(C)C)O1 + [H] (hydrogen atom) | 391.6
- C-H: C#CC1NCC([C](Oc2ccc(N)cc2F)[Si](C)(C)C)O1 + [H] (hydrogen atom) | 386.1
- C-H: C#CC1NCC(C(Oc2[c]cc(N)cc2F)[Si](C)(C)C)O1 + [H] (hydrogen atom) | 479.5
- C-H: C#CC1NCC(C(Oc2c[c]c(N)cc2F)[Si](C)(C)C)O1 + [H] (hydrogen atom) | 480.1
- N-H: C#CC1NCC(C(Oc2ccc([NH])cc2F)[Si](C)(C)C)O1 + [H] (hydrogen atom) | 374.1
- C-H: C#CC1NCC(C(Oc2ccc(N)[c]c2F)[Si](C)(C)C)O1 + [H] (hydrogen atom) | 488.0
- C-H: C#CC1NCC(C(Oc2ccc(N)cc2F)[Si]([CH2])(C)C)O1 + [H] (hydrogen atom) | 421.8

**C#CC1NCC(N)(O)S1**

- C-C: [C]#C + NC1(O)CN[CH]S1 | 477.9
- C-N: C#CC1NC[C](O)S1 + [NH2] (amino radical) | 361.6
- C-O: C#CC1NC[C](N)S1 + [OH] (hydroxyl radical) | 387.9
- C-H: [C]#CC1NCC(N)(O)S1 + [H] (hydrogen atom) | 558.7
- C-H: C#C[C]1NCC(N)(O)S1 + [H] (hydrogen atom) | 336.5
- N-H: C#CC1[N]CC(N)(O)S1 + [H] (hydrogen atom) | 406.2
- C-H: C#CC1N[CH]C(N)(O)S1 + [H] (hydrogen atom) | 399.4
- N-H: C#CC1NCC([NH])(O)S1 + [H] (hydrogen atom) | 419.9

**C#CC1NCC1CO**

- C-C: [C]#C + OCC1[CH]NC1 | 500.8
- C-C: C#CC1[CH]CN1 + [CH2]O | 380.2
- C-O: C#CC1NCC1[CH2] + [OH] (hydroxyl radical) | 395.1
- C-H: [C]#CC1NCC1CO + [H] (hydrogen atom) | 556.5
- C-H: C#C[C]1NCC1CO + [H] (hydrogen atom) | 344.5
- N-H: C#CC1[N]CC1CO + [H] (hydrogen atom) | 399.2
- C-H: C#CC1N[CH]C1CO + [H] (hydrogen atom) | 394.9
- C-H: C#CC1NC[C]1CO + [H] (hydrogen atom) | 428.1
- C-H: C#CC1NCC1[CH]O + [H] (hydrogen atom) | 389.6
- O-H: C#CC1NCC1C[O] + [H] (hydrogen atom) | 443.7

**C#CC1NCCC1C=O**

- C-C: [C]#C + O=CC1[CH]NCC1 | 475.2
- C-C: C#CC1[CH]CCN1 + [CH]=O (formyl radical) | 340.5
- C-H: [C]#CC1NCCC1C=O + [H] (hydrogen atom) | 555.1
- C-H: C#C[C]1NCCC1C=O + [H] (hydrogen atom) | 328.9
- N-H: C#CC1[N]CCC1C=O + [H] (hydrogen atom) | 398.7
- C-H: C#CC1N[CH]CC1C=O + [H] (hydrogen atom) | 385.5
- C-H: C#CC1NC[CH]C1C=O + [H] (hydrogen atom) | 407.3
- C-H: C#CC1NCC[C]1C=O + [H] (hydrogen atom) | 367.4
- C-H: C#CC1NCCC1[C]=O + [H] (hydrogen atom) | 374.4